Computed electron affinities of radicals (isolated molecules, 298.15 K, from a machine-learned potential, ±0.03 eV)

{"radical": "C=CCOC(=O)[CH]OC(C)=O", "anion": "C=CCOC(=O)[CH-]OC(C)=O", "electron_affinity_ev": 1.867}
{"radical": "[CH2]C(=O)OCC(=O)OCC=C", "anion": "C=CCOC(=O)COC([CH2-])=O", "electron_affinity_ev": 2.073}
{"radical": "Cc1ccc(S(=O)(=O)[N]c2nnccc2C)c(C)c1", "anion": "Cc1ccc(S(=O)(=O)[N-]c2nnccc2C)c(C)c1", "electron_affinity_ev": 3.684}
{"radical": "CC(C(=O)c1cnsc1)(c1c(C([O])=O)c[nH]c1F)[N+](=O)[O-]", "anion": "CC(C(=O)c1cnsc1)(c1c(C(=O)[O-])c[nH]c1F)[N+](=O)[O-]", "electron_affinity_ev": 4.276}
{"radical": "CC(C(=O)c1cnsc1)(C1=C(F)[N]C=C1C(=O)O)[N+](=O)[O-]", "anion": "CC(C(=O)c1cnsc1)(c1c(C(=O)O)c[n-]c1F)[N+](=O)[O-]", "electron_affinity_ev": 3.823}
{"radical": "[NH]CCCCC(F)(F)F", "anion": "[NH-]CCCCC(F)(F)F", "electron_affinity_ev": 1.060}
{"radical": "CC(C)C[N]S(=O)(=O)c1cccc(C(F)(F)F)c1", "anion": "CC(C)C[N-]S(=O)(=O)c1cccc(C(F)(F)F)c1", "electron_affinity_ev": 3.505}
{"radical": "[CH2]C(=O)OC1CCC(C=C)C(Br)C1", "anion": "C=CC1CCC(OC([CH2-])=O)CC1Br", "electron_affinity_ev": 1.991}